## Calculated tautomeric equilibria (isolated molecules, 298.15 K, from a machine-learned potential, ±0.02 eV)

tautomer A: tautomer B; ΔH (A to B) (eV); ΔG (A to B) (eV); B at equilibrium (%)
N#CCC(=O)C(O)C=Cc1ccccc1: N#CCC(=O)C(=O)CCc1ccccc1; -0.345; -0.334; >99
N#CC=C(O)C(=O)CCc1ccccc1: N#CCC(=O)C(=O)CCc1ccccc1; -0.016; -0.036; 80
N#CCC(=O)C(O)=CCc1ccccc1: N#CCC(=O)C(=O)CCc1ccccc1; -0.142; -0.137; >99
N#CC=C(O)C(O)C=Cc1ccccc1: N#CCC(=O)C(=O)CCc1ccccc1; -0.532; -0.539; >99
N#CC=CC(=O)C(O)C=CO: N#CCCC(=O)C(=O)CC=O; -0.685; -0.740; >99
N#CC=CC(O)C(=O)CC=O: N#CCCC(=O)C(=O)CC=O; -0.460; -0.509; >99
N#CCC=C(O)C(=O)C=CO: N#CCCC(=O)C(=O)CC=O; 0.044; -0.028; 75
N#CCCC(=O)C(O)=CC=O: N#CCCC(=O)C(=O)CC=O; 0.178; 0.121; <1
N=C(O)CC(=O)C(=O)CC(F)F: NC(=O)CC(=O)C(=O)CC(F)F; -0.592; -0.606; >99
NC(O)=CC(=O)C(=O)CC(F)F: NC(=O)CC(=O)C(=O)CC(F)F; -0.127; -0.163; >99
N=C(O)C=C(O)C(O)=CC(F)F: NC(=O)CC(=O)C(=O)CC(F)F; -0.914; -0.984; >99
NC(=O)C=C(O)C(O)=CC(F)F: NC(=O)CC(=O)C(=O)CC(F)F; -0.173; -0.228; >99
N=CC(O)C(=O)CCCl: NCC(=O)C(=O)CCCl; -0.161; -0.232; >99
N=CC(O)C(O)=CCCl: NCC(=O)C(=O)CCCl; -0.476; -0.543; >99
NCC(=O)C(O)=CCCl: NCC(=O)C(=O)CCCl; -0.086; -0.116; 99
NC=C(O)C(=O)CCCl: NCC(=O)C(=O)CCCl; 0.282; 0.235; <1